Reaction enthalpies from bond strengths, calculated (isolated molecules, 298.15 K, bond dissociation enthalpies in kcal/mol, ±0.5 kcal/mol)

C=CC=CC(=O)CF + C → CC(=O)CF + C=CC=C: ΔH 5.4 kcal/mol
  broken: C-C in C=CC=CC(=O)CF 98.9, C-H in C 104.7
  formed: C-C in CC(=O)CF 86.4, C-H in C=CC=C 111.8